Bond dissociation enthalpies of C=CC=C(SC)C(=O)S, calculated (isolated molecules, 298.15 K, ±0.5 kcal/mol)

bond: radicals formed; bond dissociation enthalpy (kcal/mol)
C-C: [CH]=C (vinyl radical) + [CH]=C(SC)C(=O)S; 118.7
C-S: C=CC=[C]C(=O)S + C[S]; 86.4
C-S: C=CC=C([S])C(=O)S + [CH3] (methyl radical); 64.5
C-C: C=CC=[C]SC + O=[C]S; 86.0
C-S: C=CC=C([C]=O)SC + [SH] (sulfanyl radical); 72.9
C-H: [CH]=CC=C(SC)C(=O)S + [H] (hydrogen atom); 111.9
C-H: C=[C]C=C(SC)C(=O)S + [H] (hydrogen atom); 98.0
C-H: C=C[C]=C(SC)C(=O)S + [H] (hydrogen atom); 102.9
C-H: [CH2]SC(=CC=C)C(=O)S + [H] (hydrogen atom); 95.6
S-H: C=CC=C(SC)C(=O)[S] + [H] (hydrogen atom); 83.8